Conformers of C[C@@H]1[C@@H](Cl)CCC[C@]1(/C=N/O)[Si](C)(C)CS(N)(=O)=O (calculated, gas phase, atoms numbered as in the SMILES, hydrogens last, ±0.1 kcal/mol):

conformer: shape, ΔE (kcal/mol)
1: C7-C8-C9-N10 -19°; C9-N10-O11-H32 -176°; C7-C8-Si12-C13 -169°; C8-Si12-C15-S16 -159°; Si12-C15-S16-N17 -168°; C1 on C2 axial; Cl4 on C3 axial; C9 on C8 axial; Si12 on C8 equatorial, 0.00
2: C7-C8-C9-N10 -21°; C9-N10-O11-H32 -175°; C7-C8-Si12-C13 52°; C8-Si12-C15-S16 61°; Si12-C15-S16-N17 170°; C1 on C2 axial; Cl4 on C3 axial; C9 on C8 axial; Si12 on C8 equatorial, 0.79
3: C7-C8-C9-N10 -19°; C9-N10-O11-H32 -177°; C7-C8-Si12-C13 -46°; C8-Si12-C15-S16 158°; Si12-C15-S16-N17 -73°; C1 on C2 axial; Cl4 on C3 axial; C9 on C8 axial; Si12 on C8 equatorial, 1.47
4: C7-C8-C9-N10 -19°; C9-N10-O11-H32 -176°; C7-C8-Si12-C13 74°; C8-Si12-C15-S16 -159°; Si12-C15-S16-N17 76°; C1 on C2 axial; Cl4 on C3 axial; C9 on C8 axial; Si12 on C8 equatorial, 1.79
5: C7-C8-C9-N10 -179°; C9-N10-O11-H32 175°; C7-C8-Si12-C13 -166°; C8-Si12-C15-S16 -156°; Si12-C15-S16-N17 -169°; C1 on C2 axial; Cl4 on C3 axial; C9 on C8 axial; Si12 on C8 equatorial, 2.15